## Calculated torsional energies of CC(=O)Cc1cccc2ccccc12 (gas phase, the rest relaxed at each angle, atoms numbered as in the SMILES, hydrogens last, ±0.4 kJ/mol)

C1-C2-C4-C5 angle (degrees): relative energy (kJ/mol)
-120: 11
-60: 1
0: 6
60: 1
120: 11
180: 8